# Bond dissociation enthalpy by substituent, computed (isolated molecules, 298.15 K, from a machine-learned potential, ±0.02 eV)

substituent,molecule,product,bond dissociation enthalpy (eV)
cyano,COc1ccc(C(O)(CC#N)OC)cc1,COc1ccc(C(O)([CH]C#N)OC)cc1 + [H],4.160
amino,COc1ccc(C(O)(CN)OC)cc1,COc1ccc(C(O)([CH]N)OC)cc1 + [H],4.189
carboxymethyl,COc1ccc(C(O)(CCC(=O)O)OC)cc1,COc1ccc(C(O)([CH]CC(=O)O)OC)cc1 + [H],4.247
allyl,C=CCCC(O)(OC)c1ccc(OC)cc1,C=CC[CH]C(O)(OC)c1ccc(OC)cc1 + [H],4.367
methoxymethyl,COCCC(O)(OC)c1ccc(OC)cc1,COC[CH]C(O)(OC)c1ccc(OC)cc1 + [H],4.447
H,COc1ccc(C(C)(O)OC)cc1,[CH2]C(O)(OC)c1ccc(OC)cc1 + [H],4.470

substituent,molecule,product,bond dissociation enthalpy (eV)
vinyl,C=CC1CCN(C2CC2)C1,C=C[C]1CCN(C2CC2)C1 + [H],3.560
phenyl,c1ccc(C2CCN(C3CC3)C2)cc1,c1ccc([C]2CCN(C3CC3)C2)cc1 + [H],3.664
ethynyl,C#CC1CCN(C2CC2)C1,C#C[C]1CCN(C2CC2)C1 + [H],3.718
formyl,O=CC1CCN(C2CC2)C1,O=C[C]1CCN(C2CC2)C1 + [H],3.771
acetyl,CC(=O)C1CCN(C2CC2)C1,CC(=O)[C]1CCN(C2CC2)C1 + [H],3.799
cyano,N#CC1CCN(C2CC2)C1,N#C[C]1CCN(C2CC2)C1 + [H],3.868
carboxy,O=C(O)C1CCN(C2CC2)C1,O=C(O)[C]1CCN(C2CC2)C1 + [H],3.888
methoxycarbonyl,COC(=O)C1CCN(C2CC2)C1,COC(=O)[C]1CCN(C2CC2)C1 + [H],3.899
dimethylamino,CN(C)C1CCN(C2CC2)C1,CN(C)[C]1CCN(C2CC2)C1 + [H],3.955
methylthio,CSC1CCN(C2CC2)C1,CS[C]1CCN(C2CC2)C1 + [H],3.968
amino,NC1CCN(C2CC2)C1,N[C]1CCN(C2CC2)C1 + [H],3.984
mercapto,SC1CCN(C2CC2)C1,S[C]1CCN(C2CC2)C1 + [H],4.014
carbamoyl,NC(=O)C1CCN(C2CC2)C1,NC(=O)[C]1CCN(C2CC2)C1 + [H],4.017
nitro,O=[N+]([O-])C1CCN(C2CC2)C1,O=[N+]([O-])[C]1CCN(C2CC2)C1 + [H],4.043
acetamido,CC(=O)NC1CCN(C2CC2)C1,CC(=O)N[C]1CCN(C2CC2)C1 + [H],4.089
cyclopropyl,C1CC1C1CCN(C2CC2)C1,C1CN(C2CC2)C[C]1C1CC1 + [H],4.094
methoxy,COC1CCN(C2CC2)C1,CO[C]1CCN(C2CC2)C1 + [H],4.123
tert-butyl,CC(C)(C)C1CCN(C2CC2)C1,CC(C)(C)[C]1CCN(C2CC2)C1 + [H],4.142
methyl,CC1CCN(C2CC2)C1,C[C]1CCN(C2CC2)C1 + [H],4.146
chloro,ClC1CCN(C2CC2)C1,Cl[C]1CCN(C2CC2)C1 + [H],4.148
ethyl,CCC1CCN(C2CC2)C1,CC[C]1CCN(C2CC2)C1 + [H],4.169
hydroxy,OC1CCN(C2CC2)C1,O[C]1CCN(C2CC2)C1 + [H],4.173
aminomethyl,NCC1CCN(C2CC2)C1,NC[C]1CCN(C2CC2)C1 + [H],4.174
isopropyl,CC(C)C1CCN(C2CC2)C1,CC(C)[C]1CCN(C2CC2)C1 + [H],4.180
bromo,BrC1CCN(C2CC2)C1,Br[C]1CCN(C2CC2)C1 + [H],4.180
benzyl,c1ccc(CC2CCN(C3CC3)C2)cc1,c1ccc(C[C]2CCN(C3CC3)C2)cc1 + [H],4.185
H,C1CCN(C2CC2)C1,[CH]1CCN(C2CC2)C1 + [H],4.230
methylsulfonyl,CS(=O)(=O)C1CCN(C2CC2)C1,CS(=O)(=O)[C]1CCN(C2CC2)C1 + [H],4.246
acetoxy,CC(=O)OC1CCN(C2CC2)C1,CC(=O)O[C]1CCN(C2CC2)C1 + [H],4.278
trifluoromethyl,FC(F)(F)C1CCN(C2CC2)C1,FC(F)(F)[C]1CCN(C2CC2)C1 + [H],4.294
hydroxymethyl,OCC1CCN(C2CC2)C1,OC[C]1CCN(C2CC2)C1 + [H],4.301
fluoro,FC1CCN(C2CC2)C1,F[C]1CCN(C2CC2)C1 + [H],4.310

substituent,molecule,product,bond dissociation enthalpy (eV)
dimethylamino,CC(=O)NCC(CC=O)N(C)C,CC(=O)NCC(C[C]=O)N(C)C + [H],3.872
isopropyl,CC(=O)NCC(CC=O)C(C)C,CC(=O)NCC(C[C]=O)C(C)C + [H],3.881
methyl,CC(=O)NCC(C)CC=O,CC(=O)NCC(C)C[C]=O + [H],3.891
hydroxy,CC(=O)NCC(O)CC=O,CC(=O)NCC(O)C[C]=O + [H],3.901
H,CC(=O)NCCCC=O,CC(=O)NCCC[C]=O + [H],3.910
cyano,CC(=O)NCC(C#N)CC=O,CC(=O)NCC(C#N)C[C]=O + [H],3.957